## Reaction enthalpies from bond strengths (computed, isolated molecules, 298.15 K, bond dissociation enthalpies in kJ/mol, from a machine-learned potential, ±2 kJ/mol)

BrCCc1ccco1 + hydrogen sulfide, S -> SCBr + 2-methylfuran, Cc1ccco1
Broken: C-C in BrCCc1ccco1 312, S-H in hydrogen sulfide, S 380
Formed: C-S in SCBr 303, C-H in 2-methylfuran, Cc1ccco1 364
ΔH = 692 - 667 = 25 kJ/mol